# Calculated proton affinities (gas phase, 298.15 K, machine-learned potential, ±0.5 kcal/mol)

## N#CC1CCCCCN1

ion formed         atom  proton affinity (kcal/mol)
N#CC1CCCCC[NH2+]1  N     214.6
[NH+]#CC1CCCCCN1   N     195.0

## N#CC1CCCNC1

ion formed        atom  proton affinity (kcal/mol)
N#CC1CCC[NH2+]C1  N     219.3
[NH+]#CC1CCCNC1   N     193.9

## N#CC1CCCNCC1

ion formed         atom  proton affinity (kcal/mol)
N#CC1CCC[NH2+]CC1  N     225.6
[NH+]#CC1CCCNCC1   N     197.3

## N#CC1CCCOC1

ion formed       atom  proton affinity (kcal/mol)
[NH+]#CC1CCCOC1  N     193.1
N#CC1CCC[OH+]C1  O     188.8

## N#CC1CCCOCC1

ion formed        atom  proton affinity (kcal/mol)
N#CC1CCC[OH+]CC1  O     197.4
[NH+]#CC1CCCOCC1  N     196.7

## N#CC1CCOCN1

ion formed        atom  proton affinity (kcal/mol)
N#CC1CCOC[NH2+]1  N     206.9
[NH+]#CC1CCOCN1   N     187.5

## N#CC1CCSCN1

ion formed        atom  proton affinity (kcal/mol)
N#CC1CCSC[NH2+]1  N     208.3
N#CC1CC[SH+]CN1   S     196.8
[NH+]#CC1CCSCN1   N     188.7

## N#CC1CNCC1S

ion formed        atom  proton affinity (kcal/mol)
N#CC1C[NH2+]CC1S  N     214.9
[NH+]#CC1CNCC1S   N     193.6

## N#CC1CNCO1

ion formed       atom  proton affinity (kcal/mol)
N#CC1C[NH2+]CO1  N     204.5
[NH+]#CC1CNCO1   N     187.7

## N#CC1SCC1O

ion formed       atom  proton affinity (kcal/mol)
[NH+]#CC1SCC1O   N     190.8
N#CC1[SH+]CC1O   S     183.0
N#CC1SCC1[OH2+]  O     175.3

## N#CCC1CCCCN1

ion formed         atom  proton affinity (kcal/mol)
N#CCC1CCCC[NH2+]1  N     221.3
[NH+]#CCC1CCCCN1   N     195.4